Calculated proton affinities of COCc1cccnc1C(=O)O (isolated molecules, 298.15 K, ±2 kJ/mol):

| ion formed | atom | proton affinity (kJ/mol) |
| --- | --- | --- |
| COCc1ccc[nH+]c1C(=O)O | N | 923.9 |
| COCc1cccnc1C(O)=[OH+] | O | 893.9 |